Bond dissociation enthalpies of N#CC(O)C(O)C=O, calculated (isolated molecules, 298.15 K, machine-learned potential, ±1.9 kJ/mol)

| bond | radicals formed | bond dissociation enthalpy (kJ/mol) |
| --- | --- | --- |
| C-C | [C]#N + O=CC(O)[CH]O | 463 |
| C-O | N#C[CH]C(O)C=O + [OH] | 360 |
| C-C | N#C[CH]O + O=C[CH]O | 244 |
| C-O | N#CC(O)[CH]C=O + [OH] | 377 |
| C-C | N#CC(O)[CH]O + [CH]=O | 335 |
| C-H | N#C[C](O)C(O)C=O + [H] | 358 |
| O-H | N#CC([O])C(O)C=O + [H] | 458 |
| C-H | N#CC(O)[C](O)C=O + [H] | 344 |
| O-H | N#CC(O)C([O])C=O + [H] | 458 |
| C-H | N#CC(O)C(O)[C]=O + [H] | 387 |